Computed bonds broken and formed (gas phase, 298.15 K, bond dissociation enthalpies in kJ/mol, from a machine-learned potential, ±2 kJ/mol):

O=C(O)c1cc(C(=O)O)[nH]n1 + O → O=C(O)O + O=C(O)c1ccn[nH]1: ΔH -2.3 kJ/mol
  broken: C-C in O=C(O)c1cc(C(=O)O)[nH]n1 460.7, O-H in O 496.4
  formed: C-O in O=C(O)O 465.2, C-H in O=C(O)c1ccn[nH]1 494.2

O=C(O)c1cc(Cc2ccccc2)[nH]n1 + F → O=C(O)c1cc(CF)[nH]n1 + c1ccccc1: ΔH 73.1 kJ/mol
  broken: C-C in O=C(O)c1cc(Cc2ccccc2)[nH]n1 388.3, F-H in F 570.3
  formed: C-F in O=C(O)c1cc(CF)[nH]n1 414.5, C-H in c1ccccc1 471.0